**Conformers, calculated (isolated molecules, atoms numbered as in the SMILES, hydrogens last, machine-learned potential, ±0.1 kcal/mol)**

Cc1nc(C(=O)O)c(S[C@@H]2CNC[C@H]2OC[C@H]2CCSN2)[nH]1:

{"conformer": "1", "shape": "N3-C4-C5-O6 -175°; C4-C5-O7-H26 180°; C4-C8-S9-C10 -89°; C8-S9-C10-C11 71°; C13-C14-O15-C16 -94°", "energy_above_the_lowest_kcal_per_mol": 0.00}
{"conformer": "2", "shape": "N3-C4-C5-O6 -177°; C4-C5-O7-H26 -1°; C4-C8-S9-C10 -64°; C8-S9-C10-C11 -75°; C13-C14-O15-C16 -171°; hydrogen bond O7-H···N3 2.06 Å", "energy_above_the_lowest_kcal_per_mol": 1.04}
{"conformer": "3", "shape": "N3-C4-C5-O6 -171°; C4-C5-O7-H26 -179°; C4-C8-S9-C10 -69°; C8-S9-C10-C11 -64°; C13-C14-O15-C16 -177°", "energy_above_the_lowest_kcal_per_mol": 2.51}
{"conformer": "4", "shape": "N3-C4-C5-O6 -5°; C4-C5-O7-H26 179°; C4-C8-S9-C10 70°; C8-S9-C10-C11 -169°; C13-C14-O15-C16 -72°", "energy_above_the_lowest_kcal_per_mol": 4.29}

Cc1nc(C(=O)O)nnc1N(C)C:

{"conformer": "1", "shape": "N3-C4-C5-O6 -3°; C4-C5-O7-H17 0°; N9-C10-N11-C12 8°; hydrogen bond O7-H···N8 1.98 Å", "energy_above_the_lowest_kcal_per_mol": 0.00}
{"conformer": "2", "shape": "N3-C4-C5-O6 178°; C4-C5-O7-H17 0°; N9-C10-N11-C12 -8°; hydrogen bond O7-H···N3 2.00 Å", "energy_above_the_lowest_kcal_per_mol": 2.09}
{"conformer": "3", "shape": "N3-C4-C5-O6 0°; C4-C5-O7-H17 180°; N9-C10-N11-C12 7°", "energy_above_the_lowest_kcal_per_mol": 3.09}

Cc1nc(C(=O)O)oc1C(=O)OC(=O)CS(N)(=O)=O:

{"conformer": "1", "shape": "N3-C4-C5-O6 179°; C4-C5-O7-H23 0°; O8-C9-C10-O11 -180°; C9-C10-O12-C13 -137°; C10-O12-C13-O14 -5°; hydrogen bond O7-H···N3 2.25 Å", "energy_above_the_lowest_kcal_per_mol": 0.00}
{"conformer": "2", "shape": "N3-C4-C5-O6 -3°; C4-C5-O7-H23 178°; O8-C9-C10-O11 -176°; C9-C10-O12-C13 67°; C10-O12-C13-O14 8°", "energy_above_the_lowest_kcal_per_mol": 1.80}
{"conformer": "3", "shape": "N3-C4-C5-O6 -8°; C4-C5-O7-H23 -5°; O8-C9-C10-O11 -174°; C9-C10-O12-C13 74°; C10-O12-C13-O14 5°; hydrogen bond O7-H···O19 1.86 Å", "energy_above_the_lowest_kcal_per_mol": 1.87}
{"conformer": "4", "shape": "N3-C4-C5-O6 -2°; C4-C5-O7-H23 178°; O8-C9-C10-O11 180°; C9-C10-O12-C13 -141°; C10-O12-C13-O14 3°", "energy_above_the_lowest_kcal_per_mol": 2.23}
{"conformer": "5", "shape": "N3-C4-C5-O6 -180°; C4-C5-O7-H23 -180°; O8-C9-C10-O11 -7°; C9-C10-O12-C13 162°; C10-O12-C13-O14 138°", "energy_above_the_lowest_kcal_per_mol": 2.87}

Cc1nc(C(=O)Oc2ncnc3ccncc23)ns1:

{"conformer": "1", "shape": "N3-C4-C5-O6 -157°; C4-C5-O7-C8 51°; C5-O7-C8-N9 25°", "energy_above_the_lowest_kcal_per_mol": 0.00}
{"conformer": "2", "shape": "N3-C4-C5-O6 -157°; C4-C5-O7-C8 50°; C5-O7-C8-N9 26°", "energy_above_the_lowest_kcal_per_mol": 0.00}
{"conformer": "3", "shape": "N3-C4-C5-O6 22°; C4-C5-O7-C8 56°; C5-O7-C8-N9 22°", "energy_above_the_lowest_kcal_per_mol": 0.12}
{"conformer": "4", "shape": "N3-C4-C5-O6 0°; C4-C5-O7-C8 -171°; C5-O7-C8-N9 64°", "energy_above_the_lowest_kcal_per_mol": 0.59}
{"conformer": "5", "shape": "N3-C4-C5-O6 175°; C4-C5-O7-C8 -172°; C5-O7-C8-N9 67°", "energy_above_the_lowest_kcal_per_mol": 0.96}

Cc1nc([C@@H](/C=N/O/C=N/O)NCN)cs1:

{"conformer": "1", "shape": "N3-C4-C5-C6 46°; C4-C5-C6-N7 122°; C6-N7-O8-C9 -178°; N7-O8-C9-N10 178°; C9-N10-O11-H23 179°", "energy_above_the_lowest_kcal_per_mol": 0.00}
{"conformer": "2", "shape": "N3-C4-C5-C6 -76°; C4-C5-C6-N7 -7°; C6-N7-O8-C9 -179°; N7-O8-C9-N10 -177°; C9-N10-O11-H23 -180°", "energy_above_the_lowest_kcal_per_mol": 0.06}
{"conformer": "3", "shape": "N3-C4-C5-C6 69°; C4-C5-C6-N7 133°; C6-N7-O8-C9 177°; N7-O8-C9-N10 -178°; C9-N10-O11-H23 -179°", "energy_above_the_lowest_kcal_per_mol": 0.36}
{"conformer": "4", "shape": "N3-C4-C5-C6 117°; C4-C5-C6-N7 -122°; C6-N7-O8-C9 -179°; N7-O8-C9-N10 -178°; C9-N10-O11-H23 -179°", "energy_above_the_lowest_kcal_per_mol": 0.56}
{"conformer": "5", "shape": "N3-C4-C5-C6 -67°; C4-C5-C6-N7 -111°; C6-N7-O8-C9 179°; N7-O8-C9-N10 -179°; C9-N10-O11-H23 -180°", "energy_above_the_lowest_kcal_per_mol": 0.89}

Cc1nc([C@@H](/C=N\O/C=N/O)NCN)cs1:

{"conformer": "1", "shape": "N3-C4-C5-C6 -162°; C4-C5-C6-N7 -84°; C6-N7-O8-C9 -176°; N7-O8-C9-N10 180°; C9-N10-O11-H23 179°; hydrogen bond N12-H···N3 2.22 Å", "energy_above_the_lowest_kcal_per_mol": 0.00}
{"conformer": "2", "shape": "N3-C4-C5-C6 -62°; C4-C5-C6-N7 -132°; C6-N7-O8-C9 179°; N7-O8-C9-N10 179°; C9-N10-O11-H23 -179°", "energy_above_the_lowest_kcal_per_mol": 0.86}
{"conformer": "3", "shape": "N3-C4-C5-C6 -179°; C4-C5-C6-N7 -76°; C6-N7-O8-C9 -178°; N7-O8-C9-N10 -178°; C9-N10-O11-H23 180°", "energy_above_the_lowest_kcal_per_mol": 0.95}
{"conformer": "4", "shape": "N3-C4-C5-C6 136°; C4-C5-C6-N7 81°; C6-N7-O8-C9 179°; N7-O8-C9-N10 175°; C9-N10-O11-H23 -179°; hydrogen bond N14-H···N3 2.27 Å", "energy_above_the_lowest_kcal_per_mol": 2.06}